Conformers of C#C[C@H]1C[N@@]1CCO (computed, isolated molecules, atoms numbered as in the SMILES, hydrogens last, machine-learned potential, ±0.4 kJ/mol)

conformer: shape | energy above the lowest (kJ/mol)
- 1: C4-N5-C6-C7 162°; N5-C6-C7-O8 58°; C6-C7-O8-H17 -44°; hydrogen bond O8-H···N5 2.29 Å | 0.00
- 2: C4-N5-C6-C7 -96°; N5-C6-C7-O8 -59°; C6-C7-O8-H17 44°; hydrogen bond O8-H···N5 2.29 Å | 0.91
- 3: C4-N5-C6-C7 -102°; N5-C6-C7-O8 59°; C6-C7-O8-H17 -67° | 5.98
- 4: C4-N5-C6-C7 159°; N5-C6-C7-O8 180°; C6-C7-O8-H17 69° | 9.45
- 5: C4-N5-C6-C7 159°; N5-C6-C7-O8 178°; C6-C7-O8-H17 -179° | 10.15

17
C#C[C@H]1C[N@@]1CCO conformer 1, 0.00 kJ/mol
C 2.212 0.209 -1.754
C 1.784 0.188 -0.627
C 1.279 0.129 0.722
C 0.618 1.328 1.313
N -0.172 0.155 0.988
C -1.059 0.271 -0.166
C -1.449 -1.125 -0.604
O -2.079 -1.832 0.446
H 2.594 0.235 -2.744
H 1.824 -0.533 1.379
H 0.746 1.539 2.364
H 0.520 2.187 0.661
H -1.945 0.813 0.166
H -0.599 0.817 -0.996
H -2.159 -1.074 -1.428
H -0.558 -1.656 -0.954
H -1.558 -1.650 1.235

17
C#C[C@H]1C[N@@]1CCO conformer 2, 0.91 kJ/mol
C 2.800 1.339 -0.747
C 1.888 0.610 -1.047
C 0.790 -0.242 -1.430
C 0.461 -1.434 -0.596
N -0.432 -0.285 -0.617
C -0.457 0.522 0.599
C -1.620 0.043 1.441
O -2.842 0.161 0.741
H 3.607 1.976 -0.482
H 0.605 -0.293 -2.493
H 0.095 -2.330 -1.075
H 1.061 -1.578 0.294
H 0.479 0.458 1.164
H -0.615 1.561 0.310
H -1.706 0.649 2.342
H -1.447 -0.995 1.746
H -2.667 -0.162 -0.149

17
C#C[C@H]1C[N@@]1CCO conformer 3, 5.98 kJ/mol
C 0.714 3.103 0.229
C -0.118 2.231 0.281
C -1.115 1.195 0.383
C -1.348 0.278 -0.765
N -0.712 -0.219 0.451
C 0.718 -0.494 0.346
C 0.920 -1.988 0.211
O 0.266 -2.515 -0.931
H 1.442 3.873 0.174
H -1.950 1.434 1.026
H -0.716 0.412 -1.633
H -2.350 -0.081 -0.955
H 1.205 -0.145 1.258
H 1.175 0.027 -0.503
H 1.979 -2.206 0.087
H 0.569 -2.484 1.119
H -0.677 -2.421 -0.779

17
C#C[C@H]1C[N@@]1CCO conformer 4, 9.45 kJ/mol
C 0.630 -2.092 -1.522
C -0.100 -1.137 -1.415
C -0.945 0.026 -1.313
C -2.083 0.028 -0.350
N -0.927 0.870 -0.104
C -0.051 0.441 0.977
C 1.322 1.057 0.791
O 2.212 0.671 1.825
H 1.260 -2.940 -1.623
H -1.048 0.590 -2.229
H -2.193 -0.859 0.263
H -2.996 0.542 -0.611
H 0.041 -0.651 1.030
H -0.484 0.788 1.915
H 1.717 0.787 -0.192
H 1.247 2.141 0.836
H 2.398 -0.263 1.722